**Computed electron affinities of radicals (gas phase, 298.15 K, ±0.6 kcal/mol)**

radical: anion, electron affinity (kcal/mol)
- O=C(O)[CH]C(=O)C(O)Oc1ccccc1: O=C(O)[CH-]C(=O)C(O)Oc1ccccc1, 77.4
- [O]C(=O)CC(=O)C(O)Oc1ccccc1: O=C([O-])CC(=O)C(O)Oc1ccccc1, 104.0